Binding of pairs of molecules (calculated, gas phase, best geometry found, against the relaxed molecules far apart, from a machine-learned potential, ±0.4 kJ/mol)

pair,binding energy (kJ/mol),closest contact
C#C/C=C/OC with ethylene (C=C),10,H···H 2.81 Å
methyl formate (COC=O) with hydroxylamine (NO),20,O···H 2.12 Å
C[Si](C)(C)CS with N-methylacetamide (CNC(C)=O),26,H···O 2.50 Å
ClCCCCBr with N-methylacetamide (CNC(C)=O),27,H···O 2.44 Å